Reaction energies (calculated, isolated molecules, 298.15 K, ±0.02 eV)

{"reaction": "CC(=O)OC(C)(Br)CBr -> C=C(C)OC(C)=O + BrBr (bromine)", "heat_of_reaction_ev": 1.182, "delta_g_ev": 0.655, "log10_k": -11.1}
{"reaction": "CC(CO)S(C)(=O)=O -> C=C(C)S(C)(=O)=O + O (water)", "heat_of_reaction_ev": 0.477, "delta_g_ev": -0.031, "log10_k": 0.5}